Reaction enthalpies from bond strengths (calculated, gas phase, 298.15 K, bond dissociation enthalpies in kJ/mol, ±2 kJ/mol)

C1=CCC(C2CO2)CC1 + hydrogen fluoride, F -> FC1CC=CCC1 + ethylene oxide, C1CO1; broken C-C in C1=CCC(C2CO2)CC1 400.6, F-H in hydrogen fluoride, F 570.3; formed C-F in FC1CC=CCC1 481.7, C-H in ethylene oxide, C1CO1 434.8; ΔH 970.9 - 916.5 = 54.4 kJ/mol